**Acidities (calculated, gas phase, 298.15 K, machine-learned potential, ±0.02 eV)**

C#CCN=CCC(C)C

ion formed	atom	deprotonation enthalpy (eV)
[C-]#CCN=CCC(C)C	C	16.134

C=CCC(N)CO

ion formed	atom	deprotonation enthalpy (eV)
C=CCC(N)C[O-]	O	16.028
C=CCC([NH-])CO	N	16.425

NC1=CC1C(F)(F)F

ion formed	atom	deprotonation enthalpy (eV)
[NH-]C1=CC1C(F)(F)F	N	15.372

CC#CC(C)C#N

ion formed	atom	deprotonation enthalpy (eV)
CC#C[C-](C)C#N	C	15.529